Proton affinities, calculated (isolated molecules, 298.15 K, ±0.02 eV)

CC(C)C1(S)CCCC1S(C)(=O)=O

ion formed: atom, proton affinity (eV)
- CC(C)C1(S)CCCC1S(C)(=O)=[OH+]: O, 8.975
- CC(C)C1([SH2+])CCCC1S(C)(=O)=O: S, 8.849

CP(C)CC(N)(O)O

- C[PH+](C)CC(N)(O)O: P, 10.128
- CP(C)CC([NH3+])(O)O: N, 9.524